**Computed bonds broken and formed (gas phase, 298.15 K, bond dissociation enthalpies in kcal/mol, from a machine-learned potential, ±0.5 kcal/mol)**

CC=C=CC(=O)O + N → NO + CC=C=CC=O
Broken: O-C in CC=C=CC(=O)O 108.5, N-H in N 107.2
Formed: O-N in NO 63.6, C-H in CC=C=CC=O 91.3
ΔH = 215.7 - 154.9 = 60.8 kcal/mol